**Calculated acidities (gas phase, 298.15 K, ±0.03 eV)**

**O=C1CCCCC1O**

ion formed: atom; deprotonation enthalpy (eV)
O=C1[CH-]CCCC1O: C; 15.608
O=C1CCCC[C-]1O: C; 15.740
O=C1CCCCC1[O-]: O; 15.927

**CC(=O)NC1CCC(C)CC1Cc1ccccc1**

CC(=O)[N-]C1CCC(C)CC1Cc1ccccc1: N; 15.339
[CH2-]C(=O)NC1CCC(C)CC1Cc1ccccc1: C; 16.229

**O=C(C=C(O)B(O)O)Cc1ccc([N+](=O)[O-])cc1**

O=C(C=C(O)B(O)O)[CH-]c1ccc([N+](=O)[O-])cc1: C; 14.021
O=C(C=C([O-])B(O)O)Cc1ccc([N+](=O)[O-])cc1: O; 14.157
O=C(C=C(O)B([O-])O)Cc1ccc([N+](=O)[O-])cc1: O; 14.462

**CSc1cccc(C(=O)CBr)c1**

CSc1cccc(C(=O)[CH-]Br)c1: C; 15.124

**CC(=O)c1ccc2cccc(CO)c2c1**

[CH2-]C(=O)c1ccc2cccc(CO)c2c1: C; 15.509
CC(=O)c1ccc2cccc(C[O-])c2c1: O; 15.644

**CC(=O)Oc1ncc(-c2ccccc2)cn1**

[CH2-]C(=O)Oc1ncc(-c2ccccc2)cn1: C; 15.604